Calculated geometry of CC[C@H]1CCC[C@@H](C(=O)O)O1, C8H14O3 (isolated molecules, Å, at the energy minimum):

25
CC[C@H]1CCC[C@@H](C(=O)O)O1
H -2.96 -0.07 0.23
C 0.65 1.38 1.66
O 3.70 -0.24 -1.08
H 1.21 -1.87 -1.31
H -1.50 1.20 1.84
C 1.47 0.23 -0.39
H -0.95 1.17 -0.57
O 2.17 -1.80 -1.48
C -2.11 -0.60 -0.20
O 0.25 -0.49 -0.46
C -0.65 0.61 1.49
C 1.81 0.60 1.05
C -2.37 -0.90 -1.66
H -3.28 -1.49 -1.79
H 1.38 1.15 -0.99
C -0.87 0.25 0.03
H -1.54 -1.47 -2.10
H -1.99 -1.53 0.37
H 1.97 -0.32 1.61
H 2.74 1.17 1.06
C 2.56 -0.61 -1.01
H -0.63 -0.31 2.07
H 0.84 1.58 2.71
H -2.48 0.02 -2.24
H 0.57 2.35 1.16

Rotational constants (GHz): 1.539, 0.835, 0.577